Computed isomers (isolated molecules, 298.15 K, from a machine-learned potential, ±1 kJ/mol)

C11H21N5OS

isomer: relative enthalpy (kJ/mol)
CC(C)(C)[C@H](O[C@H]1CC[C@@H](S)CN1)n1ncnn1: 0
CC(C)(C)[C@H](O[C@H]1CC[C@H](S)CN1)n1ncnn1: 0
CC(C)(C)[C@H](O[C@@H]1CC[C@@H](S)CN1)n1ncnn1: 1
CC(C)(C)[C@H](O[C@@H]1CC[C@H](S)CN1)n1ncnn1: 5

C13H14

C=CC/C=C/C=C/c1ccccc1: 0
C=CC/C=C\C=C\c1ccccc1: 5
C=CC/C=C/C=C\c1ccccc1: 10
C=CC/C=C\C=C/c1ccccc1: 16

C4H10N4O3

NN[C@H]1OCNC[C@@H]1[N+](=O)[O-]: 0
NN[C@H]1OCNC[C@H]1[N+](=O)[O-]: 23